**Electron affinities of radicals (calculated, gas phase, 298.15 K, from a machine-learned potential, ±2 kJ/mol)**

radical	anion	electron affinity (kJ/mol)
[O]C(=O)c1cc(C=O)no1	O=Cc1cc(C(=O)[O-])on1	423